## Conformers of CC(=O)O[C@H]1CCCC[C@@H]1C#N, calculated (gas phase, atoms numbered as in the SMILES, hydrogens last, from a machine-learned potential, ±0.4 kJ/mol)

{"conformer": "1", "shape": "C1-C2-O4-C5 178°; C2-O4-C5-C6 86°; O4 on C5 equatorial; C11 on C10 equatorial", "relative_energy_kj_per_mol": 0.00}
{"conformer": "2", "shape": "C1-C2-O4-C5 -178°; C2-O4-C5-C6 159°; O4 on C5 axial; C11 on C10 axial", "relative_energy_kj_per_mol": 1.00}
{"conformer": "3", "shape": "C1-C2-O4-C5 -180°; C2-O4-C5-C6 82°; O4 on C5 axial; C11 on C10 axial", "relative_energy_kj_per_mol": 2.63}
{"conformer": "4", "shape": "C1-C2-O4-C5 -179°; C2-O4-C5-C6 -67°; O4 on C5 equatorial; C11 on C10 equatorial", "relative_energy_kj_per_mol": 8.21}
{"conformer": "5", "shape": "C1-C2-O4-C5 179°; C2-O4-C5-C6 82°", "relative_energy_kj_per_mol": 25.45}